Bond strengths (computed, gas phase, 298.15 K, machine-learned potential, ±0.02 eV)

**CC#Cc1ccnc(O)c1**

{"bond": "C-H", "radicals_formed": "[CH2]C#Cc1ccnc(O)c1 + hydrogen atom ([H])", "bond_dissociation_enthalpy_ev": 3.860}
{"bond": "O-H", "radicals_formed": "CC#Cc1ccnc([O])c1 + hydrogen atom ([H])", "bond_dissociation_enthalpy_ev": 4.223}
{"bond": "C-H", "radicals_formed": "CC#Cc1c[c]nc(O)c1 + hydrogen atom ([H])", "bond_dissociation_enthalpy_ev": 4.716}
{"bond": "C-O", "radicals_formed": "CC#Cc1c[c]ncc1 + hydroxyl radical ([OH])", "bond_dissociation_enthalpy_ev": 4.989}
{"bond": "C-H", "radicals_formed": "CC#Cc1[c]cnc(O)c1 + hydrogen atom ([H])", "bond_dissociation_enthalpy_ev": 5.021}
{"bond": "C-H", "radicals_formed": "CC#Cc1[c]c(O)ncc1 + hydrogen atom ([H])", "bond_dissociation_enthalpy_ev": 5.028}
{"bond": "C-C", "radicals_formed": "methyl radical ([CH3]) + [C]#Cc1ccnc(O)c1", "bond_dissociation_enthalpy_ev": 5.505}
{"bond": "C-C", "radicals_formed": "[C]#CC + Oc1c[c]ccn1", "bond_dissociation_enthalpy_ev": 6.028}

**C=CN1CCN(S)CC1**

{"bond": "N-S", "radicals_formed": "C=CN1CC[N]CC1 + sulfanyl radical ([SH])", "bond_dissociation_enthalpy_ev": 2.749}
{"bond": "S-H", "radicals_formed": "C=CN1CCN([S])CC1 + hydrogen atom ([H])", "bond_dissociation_enthalpy_ev": 3.078}
{"bond": "C-H", "radicals_formed": "C=CN1[CH]CN(S)CC1 + hydrogen atom ([H])", "bond_dissociation_enthalpy_ev": 3.998}
{"bond": "C-H", "radicals_formed": "C=CN1C[CH]N(S)CC1 + hydrogen atom ([H])", "bond_dissociation_enthalpy_ev": 4.200}
{"bond": "C-N", "radicals_formed": "vinyl radical ([CH]=C) + SN1CC[N]CC1", "bond_dissociation_enthalpy_ev": 4.219}
{"bond": "C-H", "radicals_formed": "C=[C]N1CCN(S)CC1 + hydrogen atom ([H])", "bond_dissociation_enthalpy_ev": 4.658}
{"bond": "C-H", "radicals_formed": "[CH]=CN1CCN(S)CC1 + hydrogen atom ([H])", "bond_dissociation_enthalpy_ev": 4.873}

**COCC(O)CCN**

{"bond": "C-C", "radicals_formed": "[CH2]OC + NCC[CH]O", "bond_dissociation_enthalpy_ev": 3.524}
{"bond": "C-O", "radicals_formed": "methyl radical ([CH3]) + NCCC(O)C[O]", "bond_dissociation_enthalpy_ev": 3.566}
{"bond": "C-C", "radicals_formed": "[CH2]C(O)COC + [CH2]N", "bond_dissociation_enthalpy_ev": 3.637}
{"bond": "C-O", "radicals_formed": "methoxy radical (C[O]) + [CH2]C(O)CCN", "bond_dissociation_enthalpy_ev": 3.726}
{"bond": "C-N", "radicals_formed": "[CH2]CC(O)COC + amino radical ([NH2])", "bond_dissociation_enthalpy_ev": 3.740}
{"bond": "C-C", "radicals_formed": "COC[CH]O + [CH2]CN", "bond_dissociation_enthalpy_ev": 3.810}
{"bond": "C-H", "radicals_formed": "COC[C](O)CCN + hydrogen atom ([H])", "bond_dissociation_enthalpy_ev": 3.974}
{"bond": "C-H", "radicals_formed": "COCC(O)C[CH]N + hydrogen atom ([H])", "bond_dissociation_enthalpy_ev": 4.012}
{"bond": "C-H", "radicals_formed": "[CH2]OCC(O)CCN + hydrogen atom ([H])", "bond_dissociation_enthalpy_ev": 4.135}
{"bond": "C-H", "radicals_formed": "CO[CH]C(O)CCN + hydrogen atom ([H])", "bond_dissociation_enthalpy_ev": 4.158}
{"bond": "C-O", "radicals_formed": "COC[CH]CCN + hydroxyl radical ([OH])", "bond_dissociation_enthalpy_ev": 4.252}
{"bond": "N-H", "radicals_formed": "COCC(O)CC[NH] + hydrogen atom ([H])", "bond_dissociation_enthalpy_ev": 4.317}
{"bond": "C-H", "radicals_formed": "COCC(O)[CH]CN + hydrogen atom ([H])", "bond_dissociation_enthalpy_ev": 4.386}
{"bond": "O-H", "radicals_formed": "COCC([O])CCN + hydrogen atom ([H])", "bond_dissociation_enthalpy_ev": 4.645}